Calculated conformers (gas phase, atoms numbered as in the SMILES, hydrogens last, from a machine-learned potential, ±0.1 kcal/mol)

**CC(=O)O/C=C(/C1CC1)C(F)(F)F**

conformer	shape	ΔE (kcal/mol)
1	C1-C2-O4-C5 -179°; C2-O4-C5-C6 -177°; C5-C6-C7-C8 98°; C5-C6-C10-F11 50°	0.00
2	C1-C2-O4-C5 179°; C2-O4-C5-C6 179°; C5-C6-C7-C8 28°; C5-C6-C10-F11 163°	0.01
3	C1-C2-O4-C5 -178°; C2-O4-C5-C6 -177°; C5-C6-C7-C8 100°; C5-C6-C10-F11 144°	0.12
4	C1-C2-O4-C5 9°; C2-O4-C5-C6 -127°; C5-C6-C7-C8 99°; C5-C6-C10-F11 -76°	7.66

**CC(=O)O/C=C(\C1CC1)N(C)C**

conformer	shape	ΔE (kcal/mol)
1	C1-C2-O4-C5 178°; C2-O4-C5-C6 171°; C5-C6-C7-C8 -63°; C5-C6-N10-C11 1°	0.00
2	C1-C2-O4-C5 -178°; C2-O4-C5-C6 -172°; C5-C6-C7-C8 134°; C5-C6-N10-C11 -1°	0.06
3	C1-C2-O4-C5 178°; C2-O4-C5-C6 -179°; C5-C6-C7-C8 139°; C5-C6-N10-C11 129°	0.07

**CC(=O)O/C=C(/C1CC1)P(C)C**

conformer	shape	ΔE (kcal/mol)
1	C1-C2-O4-C5 179°; C2-O4-C5-C6 172°; C5-C6-C7-C8 29°; C5-C6-P10-C11 172°	0.00
2	C1-C2-O4-C5 -180°; C2-O4-C5-C6 177°; C5-C6-C7-C8 -25°; C5-C6-P10-C11 177°	0.31
3	C1-C2-O4-C5 179°; C2-O4-C5-C6 171°; C5-C6-C7-C8 26°; C5-C6-P10-C11 94°	0.38

**CC(=O)O/C=C(\C1CC1)P(C)C**

conformer	shape	ΔE (kcal/mol)
1	C1-C2-O4-C5 180°; C2-O4-C5-C6 -179°; C5-C6-C7-C8 67°; C5-C6-P10-C11 17°	0.00
2	C1-C2-O4-C5 -179°; C2-O4-C5-C6 180°; C5-C6-C7-C8 107°; C5-C6-P10-C11 125°	0.16
3	C1-C2-O4-C5 177°; C2-O4-C5-C6 177°; C5-C6-C7-C8 -35°; C5-C6-P10-C11 113°	0.82

**CC(=O)O/C=C(/CN)C1CC1**

conformer	shape	ΔE (kcal/mol)
1	C1-C2-O4-C5 -179°; C2-O4-C5-C6 -179°; C5-C6-C7-N8 119°; C6-C7-N8-H18 -54°; C5-C6-C9-C10 123°	0.00
2	C1-C2-O4-C5 -180°; C2-O4-C5-C6 -180°; C5-C6-C7-N8 115°; C6-C7-N8-H18 -70°; C5-C6-C9-C10 41°	0.20
3	C1-C2-O4-C5 178°; C2-O4-C5-C6 175°; C5-C6-C7-N8 112°; C6-C7-N8-H18 -55°; C5-C6-C9-C10 36°	0.30
4	C1-C2-O4-C5 179°; C2-O4-C5-C6 178°; C5-C6-C7-N8 -1°; C6-C7-N8-H18 -59°; C5-C6-C9-C10 36°	0.58
5	C1-C2-O4-C5 -180°; C2-O4-C5-C6 -175°; C5-C6-C7-N8 -6°; C6-C7-N8-H18 173°; C5-C6-C9-C10 -45°	0.76

**CC(=O)O/C=C(\CN)C1CC1**

conformer	shape	ΔE (kcal/mol)
1	C1-C2-O4-C5 -179°; C2-O4-C5-C6 -178°; C5-C6-C7-N8 107°; C6-C7-N8-H18 56°; C5-C6-C9-C10 -21°	0.00
2	C1-C2-O4-C5 179°; C2-O4-C5-C6 175°; C5-C6-C7-N8 116°; C6-C7-N8-H18 -70°; C5-C6-C9-C10 97°	0.02
3	C1-C2-O4-C5 -180°; C2-O4-C5-C6 -176°; C5-C6-C7-N8 -82°; C6-C7-N8-H18 62°; C5-C6-C9-C10 -136°	0.13
4	C1-C2-O4-C5 -179°; C2-O4-C5-C6 -178°; C5-C6-C7-N8 -89°; C6-C7-N8-H18 -175°; C5-C6-C9-C10 31°	0.86